# Electron affinities of radicals (computed, gas phase, 298.15 K, machine-learned potential, ±0.02 eV)

radical,anion,electron affinity (eV)
N#C[C]1C(N)C1CCO,N#C[C-]1C(N)C1CCO,2.260
N#CC1C(N)C1CC[O],N#CC1C(N)C1CC[O-],2.706
N#C[C]1CC(Br)CN1,N#C[C-]1CC(Br)CN1,1.286
N#CC1CC(Br)C[N]1,N#CC1CC(Br)C[N-]1,1.938
N#CC1CC(COB([O])OCCO)CC1OC(=O)c1ccccn1,N#CC1CC(COB([O-])OCCO)CC1OC(=O)c1ccccn1,4.131
N#CC1CC(COB(O)OCC[O])CC1OC(=O)c1ccccn1,N#CC1CC(COB(O)OCC[O-])CC1OC(=O)c1ccccn1,2.677
N#C[C]1CCC(C#N)OC1,N#C[C-]1CCC(C#N)OC1,2.037
N#C[C]1CCC(C#N)CO1,N#C[C-]1CCC(C#N)CO1,1.695
N#C[C]1CCC(Nc2ccc(C=O)c([N+](=O)[O-])c2Cl)(C(=O)O)C1,N#C[C-]1CCC(Nc2ccc(C=O)c([N+](=O)[O-])c2Cl)(C(=O)O)C1,2.253
N#CC1CCC([N]c2ccc(C=O)c([N+](=O)[O-])c2Cl)(C(=O)O)C1,N#CC1CCC([N-]c2ccc(C=O)c([N+](=O)[O-])c2Cl)(C(=O)O)C1,3.867
N#CC1CCC(Nc2ccc(C=O)c([N+](=O)[O-])c2Cl)(C([O])=O)C1,N#CC1CCC(Nc2ccc(C=O)c([N+](=O)[O-])c2Cl)(C(=O)[O-])C1,4.948
N#C[C]1CCC(S)CS1,N#C[C-]1CCC(S)CS1,1.916
N#CC1CCC([S])CS1,N#CC1CCC([S-])CS1,2.679
N#C[C]1CCC2CCCC12,N#C[C-]1CCC2CCCC12,1.286